## Conformers, computed (isolated molecules, atoms numbered as in the SMILES, hydrogens last, ±0.004 eV)

### Cc1ccc(N(C)C)cc1N

conformer: shape | relative energy (eV)
1: C4-C5-N6-C7 -160°; C9-C10-N11-H24 153° | 0.000
2: C4-C5-N6-C7 -178°; C9-C10-N11-H24 -25° | 0.015

### Fc1ccc(Cc2ccccc2)c(Cl)c1

1: C4-C5-C6-C7 0°; C5-C6-C7-C8 -88° | 0.000
2: C4-C5-C6-C7 -107°; C5-C6-C7-C8 44° | 0.010

### N#Cc1cc(N)ccc1C(N)=O

1: C4-C5-N6-H14 -159°; C8-C9-C10-N11 179°; C9-C10-N11-H18 -180°; hydrogen bond N11-H···N1 2.29 Å | 0.000
2: C4-C5-N6-H14 23°; C8-C9-C10-N11 32°; C9-C10-N11-H18 173° | 0.135

19
N#Cc1cc(N)ccc1C(N)=O conformer 1, 0.000 eV
N 1.2704 -0.7911 -3.1142
C 0.9267 -0.5264 -2.0396
C 0.5051 -0.1976 -0.7081
C 1.5138 -0.1762 0.2562
C 1.2212 0.1267 1.5840
N 2.2276 0.2052 2.5296
C -0.1065 0.4081 1.9219
C -1.0979 0.3836 0.9602
C -0.8304 0.0832 -0.3770
C -2.0273 0.1040 -1.2903
N -1.8592 -0.1512 -2.6080
O -3.1301 0.3521 -0.8307
H 2.5299 -0.3955 -0.0419
H 1.9357 0.1014 3.4855
H 3.0688 -0.3032 2.3205
H -0.3559 0.6506 2.9464
H -2.1235 0.5989 1.2198
H -2.6884 -0.1168 -3.1718
H -0.9800 -0.3560 -3.0425

19
N#Cc1cc(N)ccc1C(N)=O conformer 2, 0.135 eV
N -3.0539 1.9104 -0.8734
C -2.1238 1.3186 -0.5202
C -1.0582 0.4523 -0.0933
C -1.4211 -0.8150 0.3529
C -0.4511 -1.7338 0.7579
N -0.8216 -2.9657 1.2691
C 0.8932 -1.3584 0.6954
C 1.2487 -0.1008 0.2352
C 0.2899 0.8286 -0.1637
C 0.6673 2.2038 -0.6025
N 1.8841 2.3082 -1.2223
O -0.0365 3.1676 -0.3825
H -2.4686 -1.0818 0.3849
H -1.7349 -3.2916 1.0054
H -0.1224 -3.6858 1.2223
H 1.6584 -2.0503 1.0210
H 2.2931 0.1776 0.2192
H 2.0854 3.2089 -1.6204
H 2.2718 1.5072 -1.6850

### N#Cc1ccc([N+](=O)[O-])cc1S

1: C5-C6-N7-O8 -179°; C10-C11-S12-H16 -180° | 0.000
2: C5-C6-N7-O8 -180°; C10-C11-S12-H16 0° | 0.048

16
N#Cc1ccc([N+](=O)[O-])cc1S conformer 1, 0.000 eV
N -1.1235 -3.6062 -1.2204
C -0.7676 -2.5854 -0.8034
C -0.3457 -1.3047 -0.3234
C 0.2399 -1.2104 0.9428
C 0.6527 0.0133 1.4375
C 0.4625 1.1296 0.6359
N 0.8891 2.4450 1.1446
O 0.6965 3.4153 0.4296
O 1.4072 2.4758 2.2495
C -0.1099 1.0721 -0.6192
C -0.5257 -0.1624 -1.1214
S -1.2414 -0.1755 -2.7195
H 0.3641 -2.1082 1.5297
H 1.1058 0.1149 2.4097
H -0.2266 1.9786 -1.1936
H -1.4775 -1.4916 -2.7783

16
N#Cc1ccc([N+](=O)[O-])cc1S conformer 2, 0.048 eV
N 0.2866 3.7897 1.5374
C 0.1600 2.7008 1.1636
C 0.0145 1.3566 0.6896
C -0.7242 0.4407 1.4416
C -0.8757 -0.8643 1.0060
C -0.2713 -1.2184 -0.1903
N -0.4158 -2.6029 -0.6717
O 0.1294 -2.8936 -1.7251
O -1.0713 -3.3685 0.0160
C 0.4654 -0.3368 -0.9593
C 0.6169 0.9774 -0.5215
S 1.5296 2.1765 -1.4198
H -1.1742 0.7657 2.3678
H -1.4387 -1.5932 1.5653
H 0.9074 -0.6833 -1.8802
H 1.8614 1.3536 -2.4197

### NC(=O)c1cc(CO)ccc1C(F)(F)F

1: H16-N1-C2-O3 173°; N1-C2-C4-C5 -129°; C5-C6-C7-O8 -148°; C6-C7-O8-H21 66°; C10-C11-C12-F13 -136° | 0.000
2: H16-N1-C2-O3 10°; N1-C2-C4-C5 -130°; C5-C6-C7-O8 177°; C6-C7-O8-H21 177°; C10-C11-C12-F13 -15° | 0.013
3: H16-N1-C2-O3 10°; N1-C2-C4-C5 -126°; C5-C6-C7-O8 40°; C6-C7-O8-H21 60°; C10-C11-C12-F13 103° | 0.026
4: H16-N1-C2-O3 8°; N1-C2-C4-C5 -52°; C5-C6-C7-O8 24°; C6-C7-O8-H21 -173°; C10-C11-C12-F13 -100° | 0.067

### NC(=O)c1ccc(Br)cc1C(N)=O

1: H14-N1-C2-O3 2°; N1-C2-C4-C5 -151°; C9-C10-C11-N12 -56°; C10-C11-N12-H19 -11°; hydrogen bond N1-H···O13 1.87 Å | 0.000
2: H14-N1-C2-O3 -5°; N1-C2-C4-C5 55°; C9-C10-C11-N12 150°; C10-C11-N12-H19 -179°; hydrogen bond N12-H···O3 1.86 Å | 0.008
3: H14-N1-C2-O3 -12°; N1-C2-C4-C5 52°; C9-C10-C11-N12 52°; C10-C11-N12-H19 172° | 0.101